**Acidities of CN(C)N1CCC(S)CC1=O (computed, gas phase, 298.15 K, machine-learned potential, ±0.5 kcal/mol)**

ion formed: atom | deprotonation enthalpy (kcal/mol)
CN(C)N1CCC([S-])CC1=O: S | 343.1
CN(C)N1CCC(S)[CH-]C1=O: C | 362.8